## Computed conformers (gas phase, atoms numbered as in the SMILES, hydrogens last, machine-learned potential, ±0.004 eV)

### C[Si](C)(C)C(=O)/C=C\[C@@H](N)O

conformer: shape, relative energy (eV)
1: C1-Si2-C5-O6 25°; Si2-C5-C7-C8 -153°; C7-C8-C9-N10 164°; C8-C9-N10-H24 66°; C8-C9-O11-H26 70°; hydrogen bond O11-H···O6 2.00 Å, 0.000
2: C1-Si2-C5-O6 -130°; Si2-C5-C7-C8 -159°; C7-C8-C9-N10 165°; C8-C9-N10-H24 66°; C8-C9-O11-H26 70°; hydrogen bond O11-H···O6 1.99 Å, 0.000
3: C1-Si2-C5-O6 129°; Si2-C5-C7-C8 160°; C7-C8-C9-N10 81°; C8-C9-N10-H24 -74°; C8-C9-O11-H26 -167°, 0.053
4: C1-Si2-C5-O6 147°; Si2-C5-C7-C8 160°; C7-C8-C9-N10 82°; C8-C9-N10-H24 44°; C8-C9-O11-H26 -167°, 0.056

### CS(=O)(=O)CC(=O)NCC(N)=O

1: C1-S2-C5-C6 57°; S2-C5-C6-O7 -132°; C5-C6-N8-C9 -171°; C6-N8-C9-C10 65°; N8-C9-C10-N11 -158°; hydrogen bond N8-H···O4 2.03 Å, 0.000
2: C1-S2-C5-C6 -69°; S2-C5-C6-O7 81°; C5-C6-N8-C9 172°; C6-N8-C9-C10 -96°; N8-C9-C10-N11 7°; hydrogen bond N11-H···O3 2.04 Å, 0.009
3: C1-S2-C5-C6 -166°; S2-C5-C6-O7 131°; C5-C6-N8-C9 173°; C6-N8-C9-C10 -96°; N8-C9-C10-N11 9°; hydrogen bond N8-H···O4 2.18 Å; hydrogen bond N11-H···O3 2.20 Å, 0.088
4: C1-S2-C5-C6 -68°; S2-C5-C6-O7 75°; C5-C6-N8-C9 175°; C6-N8-C9-C10 -179°; N8-C9-C10-N11 -178°, 0.103

### NC(=O)c1ccccc1NO

1: H12-N1-C2-O3 8°; N1-C2-C4-C5 -26°; C8-C9-N10-O11 -25°; C9-N10-O11-H19 123°; hydrogen bond N10-H···O3 1.96 Å, 0.000
2: H12-N1-C2-O3 -158°; N1-C2-C4-C5 12°; C8-C9-N10-O11 -34°; C9-N10-O11-H19 124°; hydrogen bond N10-H···O3 1.90 Å, 0.034
3: H12-N1-C2-O3 -161°; N1-C2-C4-C5 26°; C8-C9-N10-O11 22°; C9-N10-O11-H19 64°; hydrogen bond N10-H···O3 1.94 Å, 0.089
4: H12-N1-C2-O3 162°; N1-C2-C4-C5 159°; C8-C9-N10-O11 114°; C9-N10-O11-H19 99°, 0.095
5: H12-N1-C2-O3 159°; N1-C2-C4-C5 -9°; C8-C9-N10-O11 27°; C9-N10-O11-H19 66°; hydrogen bond N10-H···O3 1.88 Å, 0.127

### NC(=O)c1c[nH]c(S)n1

1: H10-N1-C2-O3 -180°; N1-C2-C4-C5 179°; N6-C7-S8-H14 -178°, 0.000
2: H10-N1-C2-O3 -179°; N1-C2-C4-C5 180°; N6-C7-S8-H14 1°, 0.054
3: H10-N1-C2-O3 -10°; N1-C2-C4-C5 23°; N6-C7-S8-H14 173°, 0.307

### C=C/C=C/[C@@H](OC=C)C(=O)OC

1: C1-C2-C3-C4 -180°; C3-C4-C5-O6 -3°; C4-C5-O6-C7 -171°; C5-O6-C7-C8 0°; C4-C5-C9-O10 85°, 0.000
2: C1-C2-C3-C4 179°; C3-C4-C5-O6 131°; C4-C5-O6-C7 -173°; C5-O6-C7-C8 0°; C4-C5-C9-O10 98°, 0.001
3: C1-C2-C3-C4 -180°; C3-C4-C5-O6 131°; C4-C5-O6-C7 -173°; C5-O6-C7-C8 1°; C4-C5-C9-O10 -82°, 0.008
4: C1-C2-C3-C4 -180°; C3-C4-C5-O6 -4°; C4-C5-O6-C7 -170°; C5-O6-C7-C8 169°; C4-C5-C9-O10 -113°, 0.092
5: C1-C2-C3-C4 -179°; C3-C4-C5-O6 0°; C4-C5-O6-C7 -167°; C5-O6-C7-C8 -165°; C4-C5-C9-O10 75°, 0.095

### OCc1cc2ccc(S)cc2o1

1: H13-O1-C2-C3 57°; O1-C2-C3-C4 115°; C7-C8-S9-H19 -178°, 0.000
2: H13-O1-C2-C3 -57°; O1-C2-C3-C4 -115°; C7-C8-S9-H19 15°, 0.001
3: H13-O1-C2-C3 179°; O1-C2-C3-C4 1°; C7-C8-S9-H19 175°, 0.055
4: H13-O1-C2-C3 -179°; O1-C2-C3-C4 0°; C7-C8-S9-H19 42°, 0.055